## Geometry (computed, gas phase, Å, at the energy minimum)

### C[C@@H]1CC[C@@H]2[C@@H](/N=C/c3cc(CCO)c[nH]3)CCN[C@@H]2C1, C17H27N3O

48
C[C@@H]1CC[C@@H]2[C@@H](/N=C/c3cc(CCO)c[nH]3)CCN[C@@H]2C1 C17H27N3O
C 0.6893 1.4437 -4.8114
C 0.1326 2.3726 -3.7406
C 1.0792 2.4586 -2.5268
C 0.6503 1.4930 -1.4293
C -0.6955 1.9176 -0.8370
C -1.3751 0.7803 -0.0758
N -0.4657 0.2441 0.9224
C -0.1695 -0.9935 0.8380
C 0.7291 -1.6109 1.7876
C 1.1949 -2.9075 1.8902
C 2.0654 -2.9663 3.0121
C 2.7632 -4.1762 3.5474
C 1.7887 -5.1168 4.2475
O 1.1558 -4.4973 5.3516
C 2.0867 -1.6971 3.5567
N 1.2818 -0.8904 2.8072
C -2.6410 1.2921 0.6205
C -3.3314 2.3605 -0.2301
N -3.0260 2.0973 -1.6308
C -1.6428 2.4572 -1.9416
C -1.2582 1.9012 -3.3017
H -0.0126 1.3287 -5.6380
H 1.6296 1.8219 -5.2126
H 0.8762 0.4520 -4.3940
H 0.0346 3.3722 -4.1720
H 2.1032 2.2532 -2.8438
H 1.0772 3.4723 -2.1182
H 1.3960 1.4411 -0.6368
H 0.5686 0.4811 -1.8403
H -0.5084 2.7196 -0.1157
H -1.6498 0.0030 -0.8008
H -0.5735 -1.6411 0.0541
H 0.9412 -3.7169 1.2251
H 3.2558 -4.7185 2.7373
H 3.5331 -3.8752 4.2586
H 1.0446 -5.4742 3.5281
H 2.3152 -5.9812 4.6472
H 0.7792 -3.6721 5.0321
H 2.6260 -1.3204 4.4084
H 1.0927 0.0873 2.9408
H -2.3593 1.7002 1.5922
H -3.3114 0.4509 0.7988
H -2.9957 3.3618 0.0774
H -4.4103 2.3246 -0.0887
H -3.6483 2.6181 -2.2341
H -1.5248 3.5524 -1.9695
H -1.2859 0.8092 -3.2458
H -2.0048 2.1882 -4.0461

Rotational constants (GHz): 0.630, 0.115, 0.104

### C[C@@H]1CC[C@@H]2[C@@H](/N=C\c3cc(CCO)c[nH]3)CCN[C@@H]2C1, C17H27N3O

48
C[C@@H]1CC[C@@H]2[C@@H](/N=C\c3cc(CCO)c[nH]3)CCN[C@@H]2C1 C17H27N3O
C 4.6755 2.4866 0.9063
C 4.2593 1.2272 1.6670
C 3.9892 0.0592 0.7141
C 2.6520 0.2037 -0.0082
C 1.5040 0.2976 0.9929
C 0.1319 0.3588 0.3088
N -0.8856 0.0775 1.3133
C -1.9914 -0.4730 0.9849
C -2.5398 -0.9105 -0.2916
C -3.6821 -1.6813 -0.4491
C -3.9095 -1.8735 -1.8339
C -4.9853 -2.7010 -2.4625
C -4.5852 -4.1701 -2.5646
O -4.3148 -4.7448 -1.2998
C -2.8960 -1.2011 -2.4867
N -2.0771 -0.6329 -1.5557
C -0.1150 1.7437 -0.3042
C 0.1328 2.8491 0.7221
N 1.4528 2.7860 1.3342
C 1.6947 1.4815 1.9543
C 3.0683 1.4203 2.6159
H 4.0046 2.7209 0.0796
H 5.6673 2.3507 0.4741
H 4.7078 3.3539 1.5650
H 5.1115 0.9523 2.2946
H 3.9729 -0.8723 1.2872
H 4.8046 -0.0260 -0.0080
H 2.6700 1.0877 -0.6519
H 2.4923 -0.6517 -0.6699
H 1.5119 -0.6176 1.5952
H 0.1293 -0.4100 -0.4752
H -2.6778 -0.6772 1.8050
H -4.2920 -2.0526 0.3588
H -5.8999 -2.6272 -1.8733
H -5.2079 -2.3301 -3.4651
H -3.7174 -4.2660 -3.2251
H -5.4008 -4.7521 -2.9897
H -3.6190 -4.2229 -0.8908
H -2.7072 -1.0784 -3.5394
H -1.2991 -0.0382 -1.7669
H -1.1423 1.8133 -0.6725
H 0.5539 1.8867 -1.1583
H 0.0096 3.8271 0.2566
H -0.6076 2.7695 1.5199
H 2.1570 2.9804 0.6349
H 0.9372 1.3870 2.7358
H 3.0551 0.5700 3.3036
H 3.2072 2.3199 3.2184

Rotational constants (GHz): 0.827, 0.116, 0.112

### COCc1nn[nH]c1B(O)OC(F)(F)/C(F)=N/O, C6H8BF3N4O4

26
COCc1nn[nH]c1B(O)OC(F)(F)/C(F)=N/O C6H8BF3N4O4
C 1.3564 0.2994 -3.4956
O 0.1293 0.7915 -2.9738
C 0.3240 1.7068 -1.9000
C 0.8429 1.0413 -0.6675
N 1.9609 1.4933 -0.0489
N 2.1890 0.7460 0.9992
N 1.2310 -0.1730 1.0428
C 0.3388 -0.0525 0.0257
B -0.9061 -0.9277 -0.3273
O -1.4257 -0.9129 -1.5577
O -1.5936 -1.7597 0.5508
C -1.3757 -1.9398 1.8654
F -2.2337 -2.8760 2.2883
F -0.1289 -2.4199 2.0911
C -1.5834 -0.6912 2.6961
F -2.7785 -0.1535 2.5459
N -0.6702 -0.2262 3.4331
O -1.0631 0.9293 4.0807
H 1.9586 1.1241 -3.8792
H 1.1041 -0.3776 -4.3053
H 1.9254 -0.2344 -2.7325
H -0.6522 2.1541 -1.7225
H 1.0244 2.4921 -2.1898
H 1.2245 -0.8341 1.8021
H -0.9237 -0.3697 -2.1950
H -0.2743 1.1702 4.5737

Rotational constants (GHz): 0.679, 0.288, 0.246

### COCc1nn[nH]c1B(O)OC(F)(F)/C(F)=N\O, C6H8BF3N4O4

26
COCc1nn[nH]c1B(O)OC(F)(F)/C(F)=N\O C6H8BF3N4O4
C -1.9666 3.1274 -1.2919
O -0.7952 2.5727 -1.8752
C -1.0404 1.3089 -2.4854
C -1.3087 0.2330 -1.4846
N -2.4108 -0.5515 -1.5790
N -2.3951 -1.4135 -0.5975
N -1.2956 -1.1807 0.1123
C -0.5578 -0.1538 -0.3827
B 0.7688 0.4689 0.1506
O 1.1617 1.6856 -0.2329
O 1.6621 -0.1402 1.0357
C 1.5849 -1.3844 1.5101
F 1.4662 -2.2916 0.5166
F 0.4708 -1.5419 2.2838
C 2.8109 -1.7103 2.3522
F 3.6959 -0.7378 2.4420
N 3.0724 -2.7863 2.9615
O 2.0713 -3.7338 2.7989
H -1.6782 4.0737 -0.8461
H -2.3770 2.4683 -0.5249
H -2.7229 3.2970 -2.0596
H -1.8917 1.3717 -3.1655
H -0.1445 1.0897 -3.0633
H -1.1101 -1.7433 0.9257
H 0.5164 2.1489 -0.8014
H 2.4133 -4.4768 3.3009

Rotational constants (GHz): 0.881, 0.236, 0.199

### COC(=O)CCc1ccc(C)cc1, C11H14O2

27
COC(=O)CCc1ccc(C)cc1 C11H14O2
C 1.6904 3.5896 0.5682
O 2.1576 2.2568 0.3323
C 1.7521 1.3578 1.2418
O 1.0440 1.6351 2.1769
C 2.3177 -0.0106 0.9639
C 1.3422 -1.1193 1.3580
C 0.1354 -1.1533 0.4589
C 0.1828 -1.8216 -0.7644
C -0.9092 -1.8208 -1.6228
C -2.0852 -1.1515 -1.2855
C -3.2776 -1.1769 -2.1997
C -2.1306 -0.4829 -0.0638
C -1.0386 -0.4821 0.7975
H 2.0691 3.9598 1.5174
H 2.0722 4.1819 -0.2551
H 0.6041 3.6099 0.5869
H 3.2370 -0.0912 1.5489
H 2.5906 -0.0789 -0.0875
H 1.0350 -0.9668 2.3916
H 1.8651 -2.0745 1.3041
H 1.0847 -2.3510 -1.0478
H -0.8482 -2.3469 -2.5673
H -3.9136 -2.0371 -1.9864
H -2.9714 -1.2440 -3.2424
H -3.8837 -0.2807 -2.0788
H -3.0318 0.0466 0.2187
H -1.0901 0.0525 1.7366

Rotational constants (GHz): 1.408, 0.437, 0.393

### COCC[P@@](C)O[C@@](C)(CC(=O)O[C@H](C)C(=O)OC)n1cnnn1, C13H23N4O6P

47
COCC[P@@](C)O[C@@](C)(CC(=O)O[C@H](C)C(=O)OC)n1cnnn1 C13H23N4O6P
C -3.8770 0.3804 -0.9022
O -4.1485 1.1064 -2.0818
C -3.1884 2.0994 -2.3822
C -2.1963 1.6593 -3.4520
P -1.0254 0.3469 -2.9438
C 0.0335 0.3584 -4.4321
O -0.1408 1.3618 -1.9336
C 0.7219 0.8488 -0.9391
C 1.3101 2.0599 -0.2429
C -0.0362 -0.0714 0.0108
C 0.8078 -0.7116 1.0790
O 1.9600 -0.4698 1.3277
O 0.0756 -1.6164 1.7506
C 0.7291 -2.1991 2.8752
C -0.1619 -3.3162 3.3757
C 0.9231 -1.1337 3.9410
O 0.3731 -0.0657 3.9588
O 1.7653 -1.5722 4.8809
C 1.9897 -0.6461 5.9525
N 1.7945 0.0821 -1.5872
C 2.9387 0.4886 -2.1559
N 3.5216 -0.5349 -2.7349
N 2.6985 -1.5932 -2.5115
N 1.6632 -1.2351 -1.8308
H -2.9724 -0.2248 -0.9969
H -3.7725 1.0515 -0.0441
H -4.7239 -0.2787 -0.7339
H -2.6587 2.4088 -1.4757
H -3.7394 2.9639 -2.7545
H -1.6139 2.5256 -3.7798
H -2.7525 1.2805 -4.3127
H 0.3772 1.3668 -4.6639
H -0.5554 -0.0214 -5.2687
H 0.8879 -0.3040 -4.2991
H 1.7373 2.7369 -0.9792
H 0.5027 2.5833 0.2640
H 2.0596 1.7593 0.4826
H -0.5342 -0.8605 -0.5490
H -0.8089 0.5204 0.5037
H 1.7088 -2.5707 2.5799
H -1.1361 -2.9214 3.6576
H 0.2950 -3.7927 4.2396
H -0.2960 -4.0560 2.5905
H 2.6855 -1.1380 6.6213
H 1.0545 -0.4262 6.4602
H 2.4131 0.2759 5.5640
H 3.3110 1.4947 -2.1283

Rotational constants (GHz): 0.306, 0.131, 0.106